A distorted molecule, computed positions (Å) and forces (eV/Å, ±0.009). Atoms in the order of the SMILES, hydrogens last

CSCSSCO:

Energy above the relaxed shape: 0.16 eV

atom	x (Å)	y (Å)	z (Å)	Fx (eV/Å)	Fy (eV/Å)	Fz (eV/Å)
C1	1.96	-0.78	0.49	2.22	0.06	0.89
S2	1.16	0.74	0.94	-0.76	-0.19	0.46
C3	-0.31	0.00	1.79	-0.08	1.38	-0.70
S4	-1.41	-0.99	0.77	-0.21	-0.06	-0.26
S5	-2.42	0.39	-0.38	0.24	-0.48	0.15
C6	-1.37	0.51	-1.89	0.62	-0.49	1.23
O7	-0.45	1.53	-1.81	0.87	0.54	0.09
H8	2.90	-0.48	-0.05	-0.96	-0.44	0.35
H9	1.34	-1.41	-0.10	-0.51	-0.41	-0.65
H10	2.28	-1.35	1.40	-0.31	0.50	-0.76
H11	-0.89	0.87	2.13	0.27	-0.32	0.10
H12	0.01	-0.60	2.62	0.13	-0.28	0.30
H13	-0.91	-0.45	-2.08	-0.08	-0.22	0.19
H14	-2.04	0.72	-2.67	-0.93	0.42	-1.03
H15	0.19	1.35	-1.09	-0.51	0.01	-0.35